## Computed reaction enthalpies from bond strengths (gas phase, 298.15 K, bond dissociation enthalpies in kcal/mol, machine-learned potential, ±0.5 kcal/mol)

CC=CCC(N)=O + S -> CC=CCS + NC=O
Broken: C-C in CC=CCC(N)=O 72.9, S-H in S 90.9
Formed: C-S in CC=CCS 60.4, C-H in NC=O 93.8
ΔH = 163.8 - 154.2 = 9.6 kcal/mol

CC=CCC1CC1 + Cl -> CC=C(Cl)CC1CC1 + [H][H]
Broken: C-H in CC=CCC1CC1 108.5, Cl-H in Cl 103.0
Formed: C-Cl in CC=C(Cl)CC1CC1 95.2, H-H in [H][H] 104.1
ΔH = 211.5 - 199.3 = 12.2 kcal/mol

CC=CCC=O + OO -> CO + O=CCC=CO
Broken: C-C in CC=CCC=O 101.7, O-O in OO 50.1
Formed: C-O in CO 91.8, C-O in O=CCC=CO 111.7
ΔH = 151.8 - 203.5 = -51.7 kcal/mol